Bond lengths and angles (calculated, isolated molecules, atoms numbered as in the SMILES, hydrogens last)

**C[C@]1(COC(F)(F)F)C[C@@H](C#N)SO1**

bond: length (Å)
- C1-C2: 1.517
- C2-C3: 1.517
- C3-O4: 1.434
- O4-C5: 1.341
- C5-F6: 1.319
- C5-F7: 1.337
- C5-F8: 1.336
- C2-C9: 1.528
- C9-C10: 1.540
- C10-C11: 1.458
- C11#N12: 1.157
- C10-S13: 1.835
- S13-O14: 1.669
- O14-C2: 1.436

angle: value (degrees)
- C1-C2-C3: 111.9
- C1-C2-C9: 113.1
- C1-C2-O14: 111.8
- C3-C2-C9: 111.7
- C3-C2-O14: 103.4
- C9-C2-O14: 104.2
- C2-C3-O4: 106.3
- C3-O4-C5: 115.0
- O4-C5-F6: 108.2
- O4-C5-F7: 112.3
- O4-C5-F8: 112.4
- F6-C5-F7: 108.5
- F6-C5-F8: 108.6
- F7-C5-F8: 106.7

**NCC/C=C/c1cccc(C(=O)O)c1**

bond: length (Å)
- N1-C2: 1.460
- C2-C3: 1.526
- C3-C4: 1.496
- C4=C5: 1.338
- C5-C6: 1.469
- C6:C7: 1.399
- C7:C8: 1.390
- C8:C9: 1.388
- C9:C10: 1.396
- C10-C11: 1.484
- C11=O12: 1.205
- C11-O13: 1.349
- C10:C14: 1.390
- C14:C6: 1.396

angle: value (degrees)
- N1-C2-C3: 109.8
- C2-C3-C4: 111.6
- C3-C4-C5: 124.0
- C4-C5-C6: 126.2
- C5-C6-C7: 119.1
- C5-C6-C14: 122.8
- C7-C6-C14: 118.1
- C6-C7-C8: 121.3
- C7-C8-C9: 120.2
- C8-C9-C10: 119.1
- C9-C10-C11: 121.8
- C9-C10-C14: 120.7
- C11-C10-C14: 117.5
- C10-C11-O12: 124.8